**Enthalpies of isomers of C10H11N2PS, calculated (isolated molecules, 298.15 K, ±3 kJ/mol)**

{"isomer": "CP(C)c1cc2c(S)nccc2cn1", "relative_enthalpy_kj_per_mol": 0.0}
{"isomer": "CP(C)c1nccc(-c2cccs2)n1", "relative_enthalpy_kj_per_mol": 17.4}